# Bond strengths, computed (isolated molecules, 298.15 K, ±2 kJ/mol)

## CCCC(=O)C=CCC(C)C

| bond | radicals formed | bond dissociation enthalpy (kJ/mol) |
| --- | --- | --- |
| C-C | [CH2]C=CC(=O)CCC + C[CH]C | 297 |
| C-H | CCCC(=O)C=C[CH]C(C)C + [H] | 347 |
| C-C | [CH2]CC + CC(C)CC=C[C]=O | 348 |
| C-C | [CH2]C + [CH2]C(=O)C=CCC(C)C | 350 |
| C-C | C[CH]CC=CC(=O)CCC + [CH3] | 372 |
| C-C | [CH3] + [CH2]CC(=O)C=CCC(C)C | 374 |
| C-H | CC[CH]C(=O)C=CCC(C)C + [H] | 382 |
| C-C | CCC[C]=O + [CH]=CCC(C)C | 405 |
| C-H | CCCC(=O)C=CC[C](C)C + [H] | 407 |
| C-H | C[CH]CC(=O)C=CCC(C)C + [H] | 413 |
| C-H | [CH2]CCC(=O)C=CCC(C)C + [H] | 424 |
| C-C | [CH]=CC(=O)CCC + [CH2]C(C)C | 426 |
| C-H | [CH2]C(C)CC=CC(=O)CCC + [H] | 426 |
| C-H | CCCC(=O)C=[C]CC(C)C + [H] | 450 |
| C-H | CCCC(=O)[C]=CCC(C)C + [H] | 460 |

## C=CN1CCC(OC)CC1=O

| bond | radicals formed | bond dissociation enthalpy (kJ/mol) |
| --- | --- | --- |
| C-O | C=CN1CCC([O])CC1=O + [CH3] | 356 |
| C-O | C=CN1CC[CH]CC1=O + C[O] | 363 |
| C-H | C=CN1[CH]CC(OC)CC1=O + [H] | 391 |
| C-H | C=CN1CCC(OC)[CH]C1=O + [H] | 398 |
| C-H | C=CN1CC[C](OC)CC1=O + [H] | 400 |
| C-H | [CH2]OC1CCN(C=C)C(=O)C1 + [H] | 401 |
| C-H | C=CN1C[CH]C(OC)CC1=O + [H] | 420 |
| C-N | [CH]=C + COC1CC[N]C(=O)C1 | 449 |
| C-H | [CH]=CN1CCC(OC)CC1=O + [H] | 468 |
| C-H | C=[C]N1CCC(OC)CC1=O + [H] | 470 |